## Computed bond dissociation enthalpy by substituent (isolated molecules, 298.15 K, ±0.6 kcal/mol)

{"substituent": "acetamido", "molecule": "COC(=O)C(C)(C)CNC(C)=O", "product": "[CH2]C(C)(CNC(C)=O)C(=O)OC + [H]", "bond_dissociation_enthalpy_kcal_per_mol": 102.2}
{"substituent": "hydroxymethyl", "molecule": "COC(=O)C(C)(C)CCO", "product": "[CH2]C(C)(CCO)C(=O)OC + [H]", "bond_dissociation_enthalpy_kcal_per_mol": 102.2}
{"substituent": "benzyl", "molecule": "COC(=O)C(C)(C)CCc1ccccc1", "product": "[CH2]C(C)(CCc1ccccc1)C(=O)OC + [H]", "bond_dissociation_enthalpy_kcal_per_mol": 102.3}
{"substituent": "isopropyl", "molecule": "COC(=O)C(C)(C)CC(C)C", "product": "[CH2]C(C)(CC(C)C)C(=O)OC + [H]", "bond_dissociation_enthalpy_kcal_per_mol": 102.4}
{"substituent": "methoxy", "molecule": "COCC(C)(C)C(=O)OC", "product": "[CH2]C(C)(COC)C(=O)OC + [H]", "bond_dissociation_enthalpy_kcal_per_mol": 102.7}

{"substituent": "phenyl", "molecule": "CN1CCC(c2ccccc2)CC1=O", "product": "CN1[CH]CC(c2ccccc2)CC1=O + [H]", "bond_dissociation_enthalpy_kcal_per_mol": 90.7}
{"substituent": "mercapto", "molecule": "CN1CCC(S)CC1=O", "product": "CN1[CH]CC(S)CC1=O + [H]", "bond_dissociation_enthalpy_kcal_per_mol": 90.8}
{"substituent": "isopropyl", "molecule": "CC(C)C1CCN(C)C(=O)C1", "product": "CC(C)C1C[CH]N(C)C(=O)C1 + [H]", "bond_dissociation_enthalpy_kcal_per_mol": 90.8}
{"substituent": "formyl", "molecule": "CN1CCC(C=O)CC1=O", "product": "CN1[CH]CC(C=O)CC1=O + [H]", "bond_dissociation_enthalpy_kcal_per_mol": 91.1}
{"substituent": "nitro", "molecule": "CN1CCC([N+](=O)[O-])CC1=O", "product": "CN1[CH]CC([N+](=O)[O-])CC1=O + [H]", "bond_dissociation_enthalpy_kcal_per_mol": 91.2}

{"substituent": "ethyl", "molecule": "CCCCc1cccc(C(C)=O)c1", "product": "CCC[CH]c1cccc(C(C)=O)c1 + [H]", "bond_dissociation_enthalpy_kcal_per_mol": 88.0}
{"substituent": "mercapto", "molecule": "CC(=O)c1cccc(CCS)c1", "product": "CC(=O)c1cccc([CH]CS)c1 + [H]", "bond_dissociation_enthalpy_kcal_per_mol": 88.4}
{"substituent": "carboxy", "molecule": "CC(=O)c1cccc(CCC(=O)O)c1", "product": "CC(=O)c1cccc([CH]CC(=O)O)c1 + [H]", "bond_dissociation_enthalpy_kcal_per_mol": 89.0}
{"substituent": "hydroxymethyl", "molecule": "CC(=O)c1cccc(CCCO)c1", "product": "CC(=O)c1cccc([CH]CCO)c1 + [H]", "bond_dissociation_enthalpy_kcal_per_mol": 89.0}
{"substituent": "fluoro", "molecule": "CC(=O)c1cccc(CCF)c1", "product": "CC(=O)c1cccc([CH]CF)c1 + [H]", "bond_dissociation_enthalpy_kcal_per_mol": 89.7}